Enthalpies of homolysis (computed, gas phase, 298.15 K, from a machine-learned potential, ±0.6 kcal/mol)

**CN(C)C1CC(C2CC2)CCC1=O**

bond: radicals formed, enthalpy of homolysis (kcal/mol)
C-N: C[N]C + O=C1[CH]CC(C2CC2)CC1, 68.9
C-N: methyl radical ([CH3]) + C[N]C1CC(C2CC2)CCC1=O, 77.4
C-H: CN(C)[C]1CC(C2CC2)CCC1=O + hydrogen atom ([H]), 78.3
C-H: CN(C)C1CC(C2CC2)C[CH]C1=O + hydrogen atom ([H]), 91.6
C-H: [CH2]N(C)C1CC(C2CC2)CCC1=O + hydrogen atom ([H]), 92.0
C-H: CN(C)C1C[C](C2CC2)CCC1=O + hydrogen atom ([H]), 95.6
C-H: CN(C)C1[CH]C(C2CC2)CCC1=O + hydrogen atom ([H]), 97.1
C-C: CN(C)C1C[CH]CCC1=O + [CH]1CC1, 97.9
C-H: CN(C)C1CC(C2CC2)[CH]CC1=O + hydrogen atom ([H]), 99.0
C-H: CN(C)C1CC([C]2CC2)CCC1=O + hydrogen atom ([H]), 105.4
C-H: CN(C)C1CC(C2[CH]C2)CCC1=O + hydrogen atom ([H]), 108.9

**COCC=CC1CC1CC(C)=O**

C-O: methoxy radical (C[O]) + [CH2]C=CC1CC1CC(C)=O, 70.5
C-H: CO[CH]C=CC1CC1CC(C)=O + hydrogen atom ([H]), 80.3
C-C: [CH2]C1CC1C=CCOC + acetyl radical (C[C]=O), 81.2
C-O: methyl radical ([CH3]) + CC(=O)CC1CC1C=CC[O], 84.6
C-C: COCC=CC1CC1C[C]=O + methyl radical ([CH3]), 85.3
C-H: COCC=CC1CC1[CH]C(C)=O + hydrogen atom ([H]), 89.8
C-C: COCC=CC1[CH]C1 + [CH2]C(C)=O, 94.1
C-H: COCC=C[C]1CC1CC(C)=O + hydrogen atom ([H]), 95.5
C-H: [CH2]OCC=CC1CC1CC(C)=O + hydrogen atom ([H]), 96.2
C-H: [CH2]C(=O)CC1CC1C=CCOC + hydrogen atom ([H]), 96.7
C-C: [CH2]OC + [CH]=CC1CC1CC(C)=O, 98.0
C-H: COCC=CC1C[C]1CC(C)=O + hydrogen atom ([H]), 105.3
C-H: COCC=[C]C1CC1CC(C)=O + hydrogen atom ([H]), 107.7
C-H: COCC=CC1[CH]C1CC(C)=O + hydrogen atom ([H]), 109.1
C-H: COC[C]=CC1CC1CC(C)=O + hydrogen atom ([H]), 110.1
C-C: [CH]=CCOC + CC(=O)CC1[CH]C1, 111.8

**OB(O)c1cccc([SiH3])c1**

Si-H: OB(O)c1cccc([SiH2])c1 + hydrogen atom ([H]), 90.1
C-Si: OB(O)c1c[c]ccc1 + [SiH3], 97.5
C-H: OB(O)c1[c]c([SiH3])ccc1 + hydrogen atom ([H]), 108.7
C-H: OB(O)c1[c]ccc([SiH3])c1 + hydrogen atom ([H]), 110.1
C-H: OB(O)c1cc[c]c([SiH3])c1 + hydrogen atom ([H]), 111.0
C-H: OB(O)c1c[c]cc([SiH3])c1 + hydrogen atom ([H]), 112.2
O-H: [O]B(O)c1cccc([SiH3])c1 + hydrogen atom ([H]), 115.1
C-B: O[B]O + [SiH3]c1c[c]ccc1, 117.1
B-O: hydroxyl radical ([OH]) + O[B]c1cccc([SiH3])c1, 148.4

**N#Cc1ccc(Cc2ccccc2)nc1**

C-H: N#Cc1ccc([CH]c2ccccc2)nc1 + hydrogen atom ([H]), 81.2
C-C: N#Cc1cc[c]nc1 + benzyl radical ([CH2]c1ccccc1), 88.6
C-C: [CH2]c1ccc(C#N)cn1 + phenyl radical ([c]1ccccc1), 91.3
C-H: N#Cc1[c]nc(Cc2ccccc2)cc1 + hydrogen atom ([H]), 107.9
C-H: N#Cc1ccc(Cc2[c]cccc2)nc1 + hydrogen atom ([H]), 112.5
C-H: N#Cc1ccc(Cc2c[c]ccc2)nc1 + hydrogen atom ([H]), 112.6
C-H: N#Cc1ccc(Cc2cc[c]cc2)nc1 + hydrogen atom ([H]), 113.0
C-H: N#Cc1c[c]c(Cc2ccccc2)nc1 + hydrogen atom ([H]), 113.5
C-H: N#Cc1[c]cc(Cc2ccccc2)nc1 + hydrogen atom ([H]), 113.8
C-C: [C]#N + [c]1ccc(Cc2ccccc2)nc1, 133.6

**FC(F)(F)Oc1cccc(CCl)c1**

C-Cl: [CH2]c1cccc(OC(F)(F)F)c1 + chlorine atom ([Cl]), 71.1
C-O: F[C](F)F + [O]c1cccc(CCl)c1, 81.5
C-H: FC(F)(F)Oc1cccc([CH]Cl)c1 + hydrogen atom ([H]), 86.2
C-C: FC(F)(F)Oc1c[c]ccc1 + [CH2]Cl, 100.7
C-O: [O]C(F)(F)F + ClCc1c[c]ccc1, 109.9
C-H: FC(F)(F)Oc1c[c]cc(CCl)c1 + hydrogen atom ([H]), 113.3
C-H: FC(F)(F)Oc1cc[c]c(CCl)c1 + hydrogen atom ([H]), 114.2
C-H: FC(F)(F)Oc1[c]ccc(CCl)c1 + hydrogen atom ([H]), 114.3
C-H: FC(F)(F)Oc1[c]c(CCl)ccc1 + hydrogen atom ([H]), 114.4
C-F: fluorine atom ([F]) + F[C](F)Oc1cccc(CCl)c1, 126.9

**COC(=O)COC(=O)C(N)NC(C)=O**

C-N: COC(=O)COC(=O)[CH]NC(C)=O + amino radical ([NH2]), 71.6
C-N: COC(=O)COC(=O)[CH]N + CC([NH])=O, 77.7
C-H: COC(=O)COC(=O)[C](N)NC(C)=O + hydrogen atom ([H]), 82.0
C-O: [CH2]C(=O)OC + CC(=O)NC(N)C([O])=O, 83.7
C-C: COC(=O)CO[C]=O + CC(=O)N[CH]N, 86.9
C-C: COC(=O)COC(=O)C(N)N[C]=O + methyl radical ([CH3]), 89.2
C-O: methyl radical ([CH3]) + CC(=O)NC(N)C(=O)OCC([O])=O, 89.4
C-C: CO[C]=O + [CH2]OC(=O)C(N)NC(C)=O, 90.4
C-H: COC(=O)[CH]OC(=O)C(N)NC(C)=O + hydrogen atom ([H]), 94.9
C-N: COC(=O)COC(=O)C([NH])N + acetyl radical (C[C]=O), 97.5
C-H: [CH2]C(=O)NC(N)C(=O)OCC(=O)OC + hydrogen atom ([H]), 97.6
C-H: [CH2]OC(=O)COC(=O)C(N)NC(C)=O + hydrogen atom ([H]), 100.0
C-O: methoxy radical (C[O]) + CC(=O)NC(N)C(=O)OC[C]=O, 100.2
N-H: COC(=O)COC(=O)C([NH])NC(C)=O + hydrogen atom ([H]), 101.0
C-O: COC(=O)C[O] + CC(=O)NC(N)[C]=O, 102.3
N-H: COC(=O)COC(=O)C(N)[N]C(C)=O + hydrogen atom ([H]), 108.9

**NCc1ncnc(B(O)OCCCc2coc(Br)c2)n1**

C-H: N[CH]c1ncnc(B(O)OCCCc2coc(Br)c2)n1 + hydrogen atom ([H]), 75.2
C-N: amino radical ([NH2]) + [CH2]c1ncnc(B(O)OCCCc2coc(Br)c2)n1, 78.2
C-C: [CH2]COB(O)c1ncnc(CN)n1 + [CH2]c1coc(Br)c1, 82.4
C-Br: NCc1ncnc(B(O)OCCCc2c[c]oc2)n1 + bromine atom ([Br]), 88.1
C-H: NCc1ncnc(B(O)OCC[CH]c2coc(Br)c2)n1 + hydrogen atom ([H]), 89.9
C-C: [CH2]OB(O)c1ncnc(CN)n1 + [CH2]Cc1coc(Br)c1, 91.3
C-C: [CH2]N + OB(OCCCc1coc(Br)c1)c1n[c]ncn1, 96.0
C-H: NCc1ncnc(B(O)O[CH]CCc2coc(Br)c2)n1 + hydrogen atom ([H]), 97.9
C-O: NCc1ncnc(B([O])O)n1 + [CH2]CCc1coc(Br)c1, 98.0
C-H: NCc1ncnc(B(O)OC[CH]Cc2coc(Br)c2)n1 + hydrogen atom ([H]), 99.1
N-H: [NH]Cc1ncnc(B(O)OCCCc2coc(Br)c2)n1 + hydrogen atom ([H]), 100.8
C-H: NCc1n[c]nc(B(O)OCCCc2coc(Br)c2)n1 + hydrogen atom ([H]), 107.3
C-C: [CH2]CCOB(O)c1ncnc(CN)n1 + Brc1c[c]co1, 112.7
C-B: NCc1n[c]ncn1 + O[B]OCCCc1coc(Br)c1, 115.1
O-H: NCc1ncnc(B([O])OCCCc2coc(Br)c2)n1 + hydrogen atom ([H]), 119.8
C-H: NCc1ncnc(B(O)OCCCc2[c]oc(Br)c2)n1 + hydrogen atom ([H]), 120.2
C-H: NCc1ncnc(B(O)OCCCc2[c]c(Br)oc2)n1 + hydrogen atom ([H]), 121.6
B-O: NCc1ncnc([B]O)n1 + [O]CCCc1coc(Br)c1, 143.1
B-O: NCc1ncnc([B]OCCCc2coc(Br)c2)n1 + hydroxyl radical ([OH]), 151.8

**2-trifluoromethylpyridine (FC(F)(F)c1ccccn1)**

C-C: F[C](F)F + [c]1ccccn1, 104.3
C-H: FC(F)(F)c1ccc[c]n1 + hydrogen atom ([H]), 108.2
C-H: FC(F)(F)c1c[c]ccn1 + hydrogen atom ([H]), 112.7
C-H: FC(F)(F)c1cc[c]cn1 + hydrogen atom ([H]), 113.9
C-H: FC(F)(F)c1[c]cccn1 + hydrogen atom ([H]), 114.4
C-F: fluorine atom ([F]) + F[C](F)c1ccccn1, 119.1